**Geometry and vibrations of FC(F)C[C@H](Br)C1CCC1, C7H11BrF2 (calculated, isolated molecules, Å, at the energy minimum)**

21
FC(F)C[C@H](Br)C1CCC1 C7H11BrF2
H -1.982 -0.184 1.345
C -0.383 0.802 0.067
H 3.282 -1.394 0.065
H 0.592 -0.646 -1.176
H -0.964 1.125 -2.007
C 2.383 -1.861 0.461
H -0.862 2.661 -1.128
Br 2.255 1.157 -0.909
H 0.460 -1.479 1.223
H 1.667 -0.261 1.657
C -1.713 0.045 0.317
F 2.730 -2.606 1.544
F 1.911 -2.724 -0.482
C -1.100 1.605 -1.037
C 0.812 -0.034 -0.303
H -2.781 1.955 0.322
H -1.754 -0.870 -0.276
C -2.445 1.205 -0.392
C 1.301 -0.891 0.847
H -3.268 0.951 -1.054
H -0.140 1.443 0.916

Harmonic vibrations (cm^-1): 49, 64, 94, 100, 128, 153, 270, 289, 329, 337, 488, 510, 575, 631, 656, 788, 797, 887, 910, 941, 965, 988, 1022, 1060, 1086, 1104, 1134, 1156, 1179, 1204, 1217, 1228, 1260, 1262, 1268, 1288, 1289, 1300, 1360, 1402, 1414, 1446, 1472, 1482, 1491, 1517, 3048, 3054, 3057, 3064, 3074, 3099, 3113, 3120, 3124, 3129, 3141
Zero-point energy: 452.3 kJ/mol
Entropy at 298.15 K (vibrations below 60 cm^-1 counted as 60): 438.8 J/(mol K)
Rotational constants (GHz): 1.050, 0.621, 0.430